## Proton affinities (calculated, isolated molecules, 298.15 K, ±0.5 kcal/mol)

### CS(=O)(=O)NCC(=O)O

ion formed	atom	proton affinity (kcal/mol)
CS(=O)(=[OH+])NCC(=O)O	O	200.2
CS(=O)(=O)NCC(O)=[OH+]	O	199.7

### O=Cc1ccc(O)nn1

ion formed	atom	proton affinity (kcal/mol)
O=Cc1ccc(O)n[nH+]1	N	211.7
O=Cc1ccc(O)[nH+]n1	N	209.0
Oc1ccc(C=[OH+])nn1	O	195.5
O=Cc1ccc([OH2+])nn1	O	161.1

### CN(C)c1cccc(P(C)(C)=O)c1

ion formed	atom	proton affinity (kcal/mol)
CN(C)c1cccc(P(C)(C)=[OH+])c1	O	228.1
C[NH+](C)c1cccc(P(C)(C)=O)c1	N	225.0

### CC(C)CNC(=O)NCC(C)C

ion formed	atom	proton affinity (kcal/mol)
CC(C)CNC(=[OH+])NCC(C)C	O	223.2

### CSN1CCOC(C(F)(F)F)C1

ion formed	atom	proton affinity (kcal/mol)
CS[NH+]1CCOC(C(F)(F)F)C1	N	209.8
C[SH+]N1CCOC(C(F)(F)F)C1	S	196.0
CSN1CC[OH+]C(C(F)(F)F)C1	O	184.6

### CP(C)CC(=O)CCO

ion formed	atom	proton affinity (kcal/mol)
C[PH+](C)CC(=O)CCO	P	230.5
CP(C)CC(=[OH+])CCO	O	212.2

### C=CS(=O)(=O)CCO

ion formed	atom	proton affinity (kcal/mol)
C=CS(=O)(=[OH+])CCO	O	201.8

### CS(=O)(=O)OC=CCBr

ion formed	atom	proton affinity (kcal/mol)
CS(=O)(=[OH+])OC=CCBr	O	189.9
CS(=O)(=O)[OH+]C=CCBr	O	170.1

### O=C(O)CC=Cc1cccc(C2CC2)c1

ion formed	atom	proton affinity (kcal/mol)
OC(=[OH+])CC=Cc1cccc(C2CC2)c1	O	201.8